Calculated geometry (isolated molecules, Å, at the energy minimum)

24
C5H14O3SSi
H -3.67 -1.23 -2.68
H -0.25 -1.55 1.81
H -2.02 -1.89 -2.56
H 0.15 1.54 -1.07
H -3.07 -1.85 -1.11
C -0.24 0.96 -0.23
O -1.74 0.89 -2.85
H 2.66 -0.26 -1.05
H 1.48 2.35 2.12
C -2.80 -1.36 -2.04
H 1.14 -1.21 2.84
H -0.91 1.60 0.35
C 2.22 -0.83 -0.23
H 1.63 -1.64 -0.67
H -0.25 -0.12 2.85
S -2.23 0.26 -1.66
H 2.54 2.29 0.72
H 3.03 -1.28 0.34
C 2.11 1.69 1.52
C 0.37 -0.75 2.21
O -3.20 0.94 -0.87
Si 1.15 0.25 0.84
H 2.93 1.35 2.15
O -1.01 -0.16 -0.75
SMILES: C[Si](C)(C)COS(C)(=O)=O